A distorted molecule, computed positions (Å) and forces (meV/Å, ±9). Atoms in the order of the SMILES, hydrogens last

**CN(/C=C/c1ccc(F)cc1)CC1CC1**

Energy above the relaxed shape: 525 meV

Positions:
C1 -1.318 -0.046 -2.148
N2 -0.246 0.698 -1.515
C3 0.497 0.042 -0.576
C4 0.330 -1.227 -0.181
C5 1.235 -1.926 0.746
C6 2.588 -1.456 0.994
C7 3.320 -2.114 1.981
C8 2.823 -3.203 2.607
F9 3.605 -3.849 3.553
C10 1.594 -3.734 2.357
C11 0.781 -3.037 1.433
C12 -0.419 2.118 -1.348
C13 -1.477 2.501 -0.340
C14 -2.162 3.816 -0.371
C15 -2.901 2.604 -0.816
H16 -2.121 -0.244 -1.455
H17 -0.970 -0.936 -2.603
H18 -1.721 0.628 -2.959
H19 1.227 0.685 -0.121
H20 -0.432 -1.863 -0.590
H21 2.946 -0.620 0.488
H22 4.351 -1.792 2.138
H23 1.161 -4.554 2.929
H24 -0.224 -3.382 1.219
H25 0.515 2.560 -1.029
H26 -0.673 2.584 -2.302
H27 -1.351 2.022 0.698
H28 -2.371 4.306 0.573
H29 -1.775 4.490 -1.208
H30 -3.703 2.292 -0.177
H31 -3.089 2.483 -1.879

Forces:
C1 -541 2470 -723
N2 52 -410 -558
C3 -373 282 137
C4 764 -774 305
C5 1457 1407 -148
C6 -2607 -2339 1277
C7 1417 1774 -1495
C8 622 -1932 1801
F9 -482 660 -792
C10 -1706 484 -397
C11 331 -731 273
C12 -399 532 282
C13 -156 -1719 1785
C14 1329 1714 -1583
C15 -305 34 -82
H16 -375 -283 250
H17 473 -892 -266
H18 270 -823 751
H19 375 11 235
H20 -424 76 -195
H21 713 1104 -745
H22 -336 -197 299
H23 469 123 -216
H24 51 -74 163
H25 475 -66 13
H26 -18 -118 -127
H27 -90 759 -1700
H28 -151 -73 -265
H29 -741 -732 1382
H30 -147 -333 140
H31 54 64 200